**Computed tautomeric equilibria (gas phase, 298.15 K, machine-learned potential, ±0.5 kcal/mol)**

tautomer A: tautomer B, ΔH (A to B) (kcal/mol), ΔG (A to B) (kcal/mol)
CSN1CCC(C(N)=O)CC1=O: CSN1CCC(=C(N)O)CC1=O, 23.1, 22.9
CSN1CCC(C(N)=O)CC1=O: CSN1CCC(C(=N)O)CC1=O, 12.3, 12.2
CSN1CCC(C(N)=O)CC1=O: CSN1CCC(=C(N)O)C=C1O, 37.0, 36.8
CSN1CCC(C(N)=O)CC1=O: CSN1CCC(C(=N)O)C=C1O, 27.8, 28.2
CC(=O)C1CCCC2CCOC2N1: C=C(O)C1CCCC2CCOC2N1, 11.9, 12.4
CC(=O)C1CCCC2CCOC2N1: CC(O)=C1CCCC2CCOC2N1, 5.3, 6.2